# Conformers (computed, isolated molecules, atoms numbered as in the SMILES, hydrogens last, machine-learned potential, ±0.1 kcal/mol)

## C=C(C)[C@@H](O)/C=C\Cc1ccccc1

conformer: shape | energy above the lowest (kcal/mol)
1: C1-C2-C4-O5 114°; C2-C4-O5-H21 -57°; C2-C4-C6-C7 83°; C6-C7-C8-C9 -121°; C7-C8-C9-C10 68° | 0.00
2: C1-C2-C4-O5 -11°; C2-C4-O5-H21 167°; C2-C4-C6-C7 124°; C6-C7-C8-C9 -120°; C7-C8-C9-C10 88° | 0.40
3: C1-C2-C4-O5 115°; C2-C4-O5-H21 -56°; C2-C4-C6-C7 87°; C6-C7-C8-C9 114°; C7-C8-C9-C10 132° | 0.41
4: C1-C2-C4-O5 -5°; C2-C4-O5-H21 -176°; C2-C4-C6-C7 136°; C6-C7-C8-C9 59°; C7-C8-C9-C10 47° | 0.45
5: C1-C2-C4-O5 -9°; C2-C4-O5-H21 168°; C2-C4-C6-C7 120°; C6-C7-C8-C9 -81°; C7-C8-C9-C10 -47° | 0.50

## NC/C=C(/O)Cc1ccc(N)cc1

1: H14-N1-C2-C3 53°; N1-C2-C3-C4 -98°; C3-C4-O5-H19 -2°; C3-C4-C6-C7 89°; C4-C6-C7-C8 72° | 0.00
2: H14-N1-C2-C3 -65°; N1-C2-C3-C4 105°; C3-C4-O5-H19 -1°; C3-C4-C6-C7 -66°; C4-C6-C7-C8 128° | 0.19
3: H14-N1-C2-C3 51°; N1-C2-C3-C4 -110°; C3-C4-O5-H19 158°; C3-C4-C6-C7 -127°; C4-C6-C7-C8 -114° | 0.55
4: H14-N1-C2-C3 51°; N1-C2-C3-C4 -114°; C3-C4-O5-H19 -159°; C3-C4-C6-C7 130°; C4-C6-C7-C8 114° | 0.56
5: H14-N1-C2-C3 -64°; N1-C2-C3-C4 119°; C3-C4-O5-H19 -4°; C3-C4-C6-C7 103°; C4-C6-C7-C8 79° | 0.62

## C#C[C@@H](O)CC(=O)CCC=C

1: C2-C3-O4-H14 66°; C2-C3-C5-C6 -63°; C3-C5-C6-O7 -23°; C5-C6-C8-C9 174°; C6-C8-C9-C10 178°; hydrogen bond O4-H···O7 2.03 Å | 0.00
2: C2-C3-O4-H14 66°; C2-C3-C5-C6 -64°; C3-C5-C6-O7 -22°; C5-C6-C8-C9 -179°; C6-C8-C9-C10 71°; hydrogen bond O4-H···O7 2.03 Å | 0.05
3: C2-C3-O4-H14 -175°; C2-C3-C5-C6 176°; C3-C5-C6-O7 11°; C5-C6-C8-C9 -168°; C6-C8-C9-C10 68°; hydrogen bond O4-H···O7 2.08 Å | 0.05
4: C2-C3-O4-H14 67°; C2-C3-C5-C6 -63°; C3-C5-C6-O7 -24°; C5-C6-C8-C9 171°; C6-C8-C9-C10 180°; hydrogen bond O4-H···O7 2.02 Å | 0.14
5: C2-C3-O4-H14 -174°; C2-C3-C5-C6 177°; C3-C5-C6-O7 5°; C5-C6-C8-C9 -158°; C6-C8-C9-C10 71°; hydrogen bond O4-H···O7 2.10 Å | 0.50

## Cc1ccc2cccc(C=O)c2c1

conformer: shape; energy above the lowest (kcal/mol)
1: C8-C9-C10-O11 -178°; 0.00
2: C8-C9-C10-O11 0°; 1.85

## C1COC[C@@H](CO[C@@H]2CCC[C@@H]3CNCO[C@@H]32)C1

conformer: shape | energy above the lowest (kcal/mol)
1: C4-C5-C6-O7 -60°; C5-C6-O7-C8 171°; C6-O7-C8-C9 -175° | 0.00
2: C4-C5-C6-O7 -176°; C5-C6-O7-C8 172°; C6-O7-C8-C9 -175° | 0.25
3: C4-C5-C6-O7 -52°; C5-C6-O7-C8 -73°; C6-O7-C8-C9 -141° | 0.77
4: C4-C5-C6-O7 -175°; C5-C6-O7-C8 -165°; C6-O7-C8-C9 -68° | 1.12
5: C4-C5-C6-O7 -59°; C5-C6-O7-C8 -165°; C6-O7-C8-C9 61° | 1.49

## C1COC[C@@H](CO[C@@H]2CCC[C@H]3CNCO[C@@H]32)C1

1: C4-C5-C6-O7 -53°; C5-C6-O7-C8 -123°; C6-O7-C8-C9 -158° | 0.00
2: C4-C5-C6-O7 -59°; C5-C6-O7-C8 -143°; C6-O7-C8-C9 -153° | 1.58
3: C4-C5-C6-O7 -58°; C5-C6-O7-C8 179°; C6-O7-C8-C9 -83° | 6.86
4: C4-C5-C6-O7 -173°; C5-C6-O7-C8 -177°; C6-O7-C8-C9 -84° | 7.22